## Computed proton affinities (isolated molecules, 298.15 K, from a machine-learned potential, ±0.02 eV)

### CC(=O)Oc1ncccc1-c1ccccc1

ion formed: atom | proton affinity (eV)
- CC(=O)Oc1[nH+]cccc1-c1ccccc1: N | 9.831

### CC(=O)Oc1ncccc1Br

- CC(=O)Oc1[nH+]cccc1Br: N | 9.553

### CC(=O)Oc1ncccc1C(C)C

- CC(=O)Oc1[nH+]cccc1C(C)C: N | 9.872
- CC(=O)[OH+]c1ncccc1C(C)C: O | 8.068

### CC(=O)Oc1ncccc1C1CC1

- CC(=O)Oc1[nH+]cccc1C1CC1: N | 9.861

### CC(=O)Oc1ncccc1S

- CC(=O)Oc1[nH+]cccc1S: N | 9.697

### CC(=O)c1ccccn1 (2-acetylpyridine)

- CC(=O)c1cccc[nH+]1: N | 9.629
- CC(=[OH+])c1ccccn1: O | 9.056

### CC(=O)c1cccnc1C(C)=O

- CC(=O)c1ccc[nH+]c1C(C)=O: N | 9.482
- CC(=O)c1cccnc1C(C)=[OH+]: O | 9.372

### CC(=O)c1cccnc1F

- CC(=O)c1ccc[nH+]c1F: N | 9.036
- CC(=[OH+])c1cccnc1F: O | 8.662